Bond strengths (computed, gas phase, 298.15 K, ±0.5 kcal/mol)

**CCc1nc(SC)cs1**

{"bond": "C-S", "radicals_formed": "CCc1nc([S])cs1 + [CH3]", "bond_dissociation_enthalpy_kcal_per_mol": 66.8}
{"bond": "C-C", "radicals_formed": "[CH3] + [CH2]c1nc(SC)cs1", "bond_dissociation_enthalpy_kcal_per_mol": 75.7}
{"bond": "C-H", "radicals_formed": "C[CH]c1nc(SC)cs1 + [H]", "bond_dissociation_enthalpy_kcal_per_mol": 84.4}
{"bond": "C-S", "radicals_formed": "CCc1n[c]cs1 + C[S]", "bond_dissociation_enthalpy_kcal_per_mol": 88.3}
{"bond": "C-H", "radicals_formed": "[CH2]Sc1csc(CC)n1 + [H]", "bond_dissociation_enthalpy_kcal_per_mol": 94.7}
{"bond": "C-H", "radicals_formed": "[CH2]Cc1nc(SC)cs1 + [H]", "bond_dissociation_enthalpy_kcal_per_mol": 101.7}
{"bond": "C-C", "radicals_formed": "[CH2]C + CSc1cs[c]n1", "bond_dissociation_enthalpy_kcal_per_mol": 103.6}
{"bond": "C-H", "radicals_formed": "CCc1nc(SC)[c]s1 + [H]", "bond_dissociation_enthalpy_kcal_per_mol": 119.2}

**CCc1nc([N+](=O)[O-])cs1**

{"bond": "C-N", "radicals_formed": "CCc1n[c]cs1 + O=[N+][O-]", "bond_dissociation_enthalpy_kcal_per_mol": 71.4}
{"bond": "C-C", "radicals_formed": "[CH3] + [CH2]c1nc([N+](=O)[O-])cs1", "bond_dissociation_enthalpy_kcal_per_mol": 78.1}
{"bond": "C-H", "radicals_formed": "C[CH]c1nc([N+](=O)[O-])cs1 + [H]", "bond_dissociation_enthalpy_kcal_per_mol": 85.9}
{"bond": "C-H", "radicals_formed": "[CH2]Cc1nc([N+](=O)[O-])cs1 + [H]", "bond_dissociation_enthalpy_kcal_per_mol": 101.8}
{"bond": "C-C", "radicals_formed": "[CH2]C + O=[N+]([O-])c1cs[c]n1", "bond_dissociation_enthalpy_kcal_per_mol": 105.8}
{"bond": "C-H", "radicals_formed": "CCc1nc([N+](=O)[O-])[c]s1 + [H]", "bond_dissociation_enthalpy_kcal_per_mol": 120.7}

**CCc1nccs1**

{"bond": "C-C", "radicals_formed": "[CH3] + [CH2]c1nccs1", "bond_dissociation_enthalpy_kcal_per_mol": 77.0}
{"bond": "C-H", "radicals_formed": "C[CH]c1nccs1 + [H]", "bond_dissociation_enthalpy_kcal_per_mol": 85.7}
{"bond": "C-H", "radicals_formed": "[CH2]Cc1nccs1 + [H]", "bond_dissociation_enthalpy_kcal_per_mol": 102.2}
{"bond": "C-C", "radicals_formed": "[CH2]C + [c]1nccs1", "bond_dissociation_enthalpy_kcal_per_mol": 103.5}
{"bond": "C-H", "radicals_formed": "CCc1n[c]cs1 + [H]", "bond_dissociation_enthalpy_kcal_per_mol": 114.2}
{"bond": "C-H", "radicals_formed": "CCc1nc[c]s1 + [H]", "bond_dissociation_enthalpy_kcal_per_mol": 118.5}

**CN(C)c1csc(C(=O)O)n1**

{"bond": "C-N", "radicals_formed": "[CH3] + C[N]c1csc(C(=O)O)n1", "bond_dissociation_enthalpy_kcal_per_mol": 71.7}
{"bond": "C-H", "radicals_formed": "[CH2]N(C)c1csc(C(=O)O)n1 + [H]", "bond_dissociation_enthalpy_kcal_per_mol": 92.0}
{"bond": "C-N", "radicals_formed": "C[N]C + O=C(O)c1n[c]cs1", "bond_dissociation_enthalpy_kcal_per_mol": 101.2}
{"bond": "C-C", "radicals_formed": "CN(C)c1cs[c]n1 + O=[C]O", "bond_dissociation_enthalpy_kcal_per_mol": 104.4}
{"bond": "C-O", "radicals_formed": "CN(C)c1csc([C]=O)n1 + [OH]", "bond_dissociation_enthalpy_kcal_per_mol": 110.0}
{"bond": "O-H", "radicals_formed": "CN(C)c1csc(C([O])=O)n1 + [H]", "bond_dissociation_enthalpy_kcal_per_mol": 112.0}
{"bond": "C-H", "radicals_formed": "CN(C)c1[c]sc(C(=O)O)n1 + [H]", "bond_dissociation_enthalpy_kcal_per_mol": 113.9}

**CN(C)c1csc(C(N)=O)n1**

{"bond": "C-N", "radicals_formed": "[CH3] + C[N]c1csc(C(N)=O)n1", "bond_dissociation_enthalpy_kcal_per_mol": 70.7}
{"bond": "C-H", "radicals_formed": "[CH2]N(C)c1csc(C(N)=O)n1 + [H]", "bond_dissociation_enthalpy_kcal_per_mol": 91.8}
{"bond": "C-N", "radicals_formed": "C[N]C + NC(=O)c1n[c]cs1", "bond_dissociation_enthalpy_kcal_per_mol": 100.2}
{"bond": "C-C", "radicals_formed": "CN(C)c1cs[c]n1 + N[C]=O", "bond_dissociation_enthalpy_kcal_per_mol": 102.7}
{"bond": "C-N", "radicals_formed": "CN(C)c1csc([C]=O)n1 + [NH2]", "bond_dissociation_enthalpy_kcal_per_mol": 103.0}
{"bond": "N-H", "radicals_formed": "CN(C)c1csc(C([NH])=O)n1 + [H]", "bond_dissociation_enthalpy_kcal_per_mol": 115.7}
{"bond": "C-H", "radicals_formed": "CN(C)c1[c]sc(C(N)=O)n1 + [H]", "bond_dissociation_enthalpy_kcal_per_mol": 118.6}

**CN(C)c1csc(Cc2ccccc2)n1**

{"bond": "C-N", "radicals_formed": "[CH3] + C[N]c1csc(Cc2ccccc2)n1", "bond_dissociation_enthalpy_kcal_per_mol": 69.4}
{"bond": "C-H", "radicals_formed": "CN(C)c1csc([CH]c2ccccc2)n1 + [H]", "bond_dissociation_enthalpy_kcal_per_mol": 78.3}
{"bond": "C-C", "radicals_formed": "[CH2]c1nc(N(C)C)cs1 + [c]1ccccc1", "bond_dissociation_enthalpy_kcal_per_mol": 88.1}
{"bond": "C-C", "radicals_formed": "CN(C)c1cs[c]n1 + [CH2]c1ccccc1", "bond_dissociation_enthalpy_kcal_per_mol": 91.7}
{"bond": "C-H", "radicals_formed": "[CH2]N(C)c1csc(Cc2ccccc2)n1 + [H]", "bond_dissociation_enthalpy_kcal_per_mol": 91.8}
{"bond": "C-N", "radicals_formed": "C[N]C + [c]1csc(Cc2ccccc2)n1", "bond_dissociation_enthalpy_kcal_per_mol": 99.6}
{"bond": "C-H", "radicals_formed": "CN(C)c1[c]sc(Cc2ccccc2)n1 + [H]", "bond_dissociation_enthalpy_kcal_per_mol": 111.4}
{"bond": "C-H", "radicals_formed": "CN(C)c1csc(Cc2c[c]ccc2)n1 + [H]", "bond_dissociation_enthalpy_kcal_per_mol": 112.6}
{"bond": "C-H", "radicals_formed": "CN(C)c1csc(Cc2[c]cccc2)n1 + [H]", "bond_dissociation_enthalpy_kcal_per_mol": 112.6}
{"bond": "C-H", "radicals_formed": "CN(C)c1csc(Cc2cc[c]cc2)n1 + [H]", "bond_dissociation_enthalpy_kcal_per_mol": 112.9}

**CN(C)c1csc(Cl)n1**

{"bond": "C-N", "radicals_formed": "[CH3] + C[N]c1csc(Cl)n1", "bond_dissociation_enthalpy_kcal_per_mol": 69.8}
{"bond": "C-H", "radicals_formed": "[CH2]N(C)c1csc(Cl)n1 + [H]", "bond_dissociation_enthalpy_kcal_per_mol": 91.8}
{"bond": "C-Cl", "radicals_formed": "CN(C)c1cs[c]n1 + [Cl]", "bond_dissociation_enthalpy_kcal_per_mol": 93.3}
{"bond": "C-N", "radicals_formed": "C[N]C + Clc1n[c]cs1", "bond_dissociation_enthalpy_kcal_per_mol": 100.7}
{"bond": "C-H", "radicals_formed": "CN(C)c1[c]sc(Cl)n1 + [H]", "bond_dissociation_enthalpy_kcal_per_mol": 110.0}

**CN(C)c1csc(F)n1**

{"bond": "C-N", "radicals_formed": "[CH3] + C[N]c1csc(F)n1", "bond_dissociation_enthalpy_kcal_per_mol": 69.2}
{"bond": "C-H", "radicals_formed": "[CH2]N(C)c1csc(F)n1 + [H]", "bond_dissociation_enthalpy_kcal_per_mol": 92.0}
{"bond": "C-N", "radicals_formed": "C[N]C + Fc1n[c]cs1", "bond_dissociation_enthalpy_kcal_per_mol": 101.0}
{"bond": "C-H", "radicals_formed": "CN(C)c1[c]sc(F)n1 + [H]", "bond_dissociation_enthalpy_kcal_per_mol": 110.1}
{"bond": "C-F", "radicals_formed": "CN(C)c1cs[c]n1 + [F]", "bond_dissociation_enthalpy_kcal_per_mol": 123.3}